# Calculated enthalpies of isomers (gas phase, 298.15 K)

## C7H13NO (±0.8 kJ/mol)

isomer,enthalpy above the lowest of these (kJ/mol)
C=C/C=C/N(C)COC,0
C=C/C=C\N(C)COC,19

## C4H6ClF2NO (±1.7 kJ/mol)

isomer,enthalpy above the lowest of these (kJ/mol)
O=C(CCl)NCC(F)F,0
FC(F)N(CCl)[C@H]1CO1,177
O/N=C(\CCCl)C(F)F,192
O=N[C@H](CCCl)C(F)F,267
O=CN(CCl)CC(F)F,34
O/N=C(/CCl)CC(F)F,180